Calculated acidities (isolated molecules, 298.15 K, from a machine-learned potential, ±2 kJ/mol)

**CCC(C)OC(=O)CC(C)C**

ion formed,atom,deprotonation enthalpy (kJ/mol)
CCC(C)OC(=O)[CH-]C(C)C,C,1548.1

**CCC(C)OC(=O)CCl**

ion formed,atom,deprotonation enthalpy (kJ/mol)
CCC(C)OC(=O)[CH-]Cl,C,1509.5